## Proton affinities, calculated (gas phase, 298.15 K, machine-learned potential, ±0.5 kcal/mol)

### Fc1ccncn1

ion formed: atom | proton affinity (kcal/mol)
Fc1cc[nH+]cn1: N | 207.5
Fc1ccnc[nH+]1: N | 201.0

### N#CCc1ncccn1

N#CCc1nccc[nH+]1: N | 211.0
[NH+]#CCc1ncccn1: N | 192.4

### N#Cc1ccnc(O)n1

N#Cc1cc[nH+]c(O)n1: N | 203.5
N#Cc1ccnc(O)[nH+]1: N | 201.8
[NH+]#Cc1ccnc(O)n1: N | 183.7
N#Cc1ccnc([OH2+])n1: O | 165.1

### N#Cc1ncccn1

N#Cc1nccc[nH+]1: N | 198.7
[NH+]#Cc1ncccn1: N | 188.1

### NCc1nccc(S)n1

NCc1nc(S)cc[nH+]1: N | 229.4
[NH3+]Cc1nccc(S)n1: N | 225.2
NCc1nccc(S)[nH+]1: N | 224.7
NCc1nccc([SH2+])n1: S | 179.1

### NCc1ncccn1

NCc1nccc[nH+]1: N | 226.4
[NH3+]Cc1ncccn1: N | 224.8

### Nc1ccnc(N)n1

Nc1cc[nH+]c(N)n1: N | 231.9
Nc1ccnc(N)[nH+]1: N | 221.8
Nc1ccnc([NH3+])n1: N | 210.7
Nc1nccc([NH3+])n1: N | 204.1

### Nc1ccnc(O)n1

Nc1cc[nH+]c(O)n1: N | 228.2
Nc1ccnc(O)[nH+]1: N | 219.2
[NH3+]c1ccnc(O)n1: N | 198.1
Nc1ccnc([OH2+])n1: O | 182.4

### Nc1ccnc(S)n1

Nc1cc[nH+]c(S)n1: N | 226.4
Nc1ccnc(S)[nH+]1: N | 217.4
[NH3+]c1ccnc(S)n1: N | 197.8
Nc1ccnc([SH2+])n1: S | 190.2

### Nc1nccc(CO)n1

Nc1nccc(CO)[nH+]1: N | 224.1
Nc1nc(CO)cc[nH+]1: N | 221.8
[NH3+]c1nccc(CO)n1: N | 204.9

### O=C(O)c1ncccn1

O=C(O)c1nccc[nH+]1: N | 212.1
OC(=[OH+])c1ncccn1: O | 203.3
O=C([OH2+])c1ncccn1: O | 180.7

### O=Cc1nccc(F)n1

O=Cc1nc(F)cc[nH+]1: N | 208.2
O=Cc1nccc(F)[nH+]1: N | 202.3
[OH+]=Cc1nccc(F)n1: O | 191.6